# Reaction enthalpies from bond strengths, calculated (isolated molecules, 298.15 K, bond dissociation enthalpies in kcal/mol, machine-learned potential, ±0.6 kcal/mol)

N#Cc1ccc(C#N)nn1 + F -> N#Cc1ccc(F)nn1 + C#N
Broken: C-C in N#Cc1ccc(C#N)nn1 124.6, F-H in F 136.3
Formed: C-F in N#Cc1ccc(F)nn1 125.7, C-H in C#N 126.3
ΔH = 260.9 - 252.0 = 8.9 kcal/mol

CC#CC1C(=O)OCC1C(N)=O + ClCl -> NC(=O)C1COC(=O)C1Cl + CC#CCl
Broken: C-C in CC#CC1C(=O)OCC1C(N)=O 119.5, Cl-Cl in ClCl 57.8
Formed: C-Cl in NC(=O)C1COC(=O)C1Cl 77.0, C-Cl in CC#CCl 109.7
ΔH = 177.3 - 186.7 = -9.4 kcal/mol

O=C(CO)c1cccc(C2CC2)c1 + C -> Cc1cccc(C(=O)CO)c1 + C1CC1
Broken: C-C in O=C(CO)c1cccc(C2CC2)c1 113.4, C-H in C 104.7
Formed: C-C in Cc1cccc(C(=O)CO)c1 103.7, C-H in C1CC1 108.7
ΔH = 218.1 - 212.4 = 5.7 kcal/mol

CC(=O)OC1CC(N(C)C)OC1=O + Br -> CC(=O)OC1CC(Br)OC1=O + CNC
Broken: C-N in CC(=O)OC1CC(N(C)C)OC1=O 84.0, Br-H in Br 87.2
Formed: C-Br in CC(=O)OC1CC(Br)OC1=O 68.2, N-H in CNC 93.8
ΔH = 171.2 - 162.0 = 9.2 kcal/mol